**Heats of reaction, calculated (isolated molecules, 298.15 K, machine-learned potential, ±0.03 eV)**

reaction: type; reaction enthalpy (eV); ΔG (eV)
C=CCC(C=C)SC=C + water (O) → C=CCC(SC=C)C(C)O: addition of water to the C=C bond; -0.535; -0.024
C=CCC(C=C)SC=C + hydrogen ([H][H]) → C=CSC(C=C)CCC: hydrogenation of the C=C bond; -1.309; -0.921
C=CCC(C=C)SC=C + hydrogen chloride (Cl) → C=CCC(SC=C)C(C)Cl: addition of hydrogen chloride to the C=C bond; -0.731; -0.258
C=CCC(C=C)SC=C + hydrogen chloride (Cl) → C=CSC(C=C)CCCCl: addition of hydrogen chloride to the C=C bond; -0.647; -0.171
C=CCC(C=C)SC=CC + methane (C) → propene (C=CC) + C=CC(C)SC=CC: exchange of groups with methane; 0.083; -0.003
C=CCC(C=C)SC=CC + water (O) → C=CCC(C=C)SCC(C)O: addition of water to the C=C bond; -0.518; 0.008
C=CCC(C=C)SC=CC + chlorine (ClCl) → C=CC(Cl)C(C=C)SC=CC + hydrogen chloride (Cl): chlorination of a saturated carbon; -1.253; -1.212
C=CCC(C=C)SC=CC + hydrogen chloride (Cl) → C=CCC(C=C)SC(Cl)CC: addition of hydrogen chloride to the C=C bond; -0.611; -0.120